Reaction enthalpies from bond strengths, computed (isolated molecules, 298.15 K, bond dissociation enthalpies in kJ/mol, from a machine-learned potential, ±3 kJ/mol)

CC(C)(C)c1ccc2nc(Br)[nH]c2c1 + CCl (chloromethane) → CC(C)(C)C (neopentane) + Clc1ccc2nc(Br)[nH]c2c1: ΔH -8.6 kJ/mol
  broken: C-C in CC(C)(C)c1ccc2nc(Br)[nH]c2c1 413.2, C-Cl in CCl (chloromethane) 349.7
  formed: C-C in CC(C)(C)C (neopentane) 366.4, C-Cl in Clc1ccc2nc(Br)[nH]c2c1 405.1

CC(C)(C)c1ccc2nc(S)[nH]c2c1 + F (hydrogen fluoride) → CC(C)(C)F + Sc1nc2ccccc2[nH]1: ΔH 20.6 kJ/mol
  broken: C-C in CC(C)(C)c1ccc2nc(S)[nH]c2c1 412.6, F-H in F (hydrogen fluoride) 570.3
  formed: C-F in CC(C)(C)F 488.6, C-H in Sc1nc2ccccc2[nH]1 473.7

CC(C)(C)c1ccc2nc([N+](=O)[O-])[nH]c2c1 + O (water) → CO (methanol) + CC(C)c1ccc2nc([N+](=O)[O-])[nH]c2c1: ΔH 67.1 kJ/mol
  broken: C-C in CC(C)(C)c1ccc2nc([N+](=O)[O-])[nH]c2c1 314.8, O-H in O (water) 496.4
  formed: C-O in CO (methanol) 384.1, C-H in CC(C)c1ccc2nc([N+](=O)[O-])[nH]c2c1 360.0